**Geometry and vibrations, computed (isolated molecules, Å, at the energy minimum)**

N#C[C@@H]1C[C@@H]1/C=C\c1ccccc1, C12H11N

Frequencies (harmonic, cm-1): 27, 48, 79, 116, 173, 205, 234, 309, 320, 412, 456, 487, 527, 544, 620, 630, 693, 710, 741, 776, 790, 794, 842, 859, 898, 940, 948, 989, 995, 1006, 1018, 1031, 1050, 1075, 1095, 1102, 1124, 1151, 1173, 1199, 1201, 1225, 1255, 1330, 1357, 1372, 1398, 1446, 1482, 1494, 1532, 1624, 1650, 1690, 2291, 3145, 3148, 3156, 3168, 3176, 3183, 3194, 3198, 3202, 3210, 3253
Zero-point energy: 5.305 eV
Entropy at 298.15 K (vibrations below 60 cm^-1 counted as 60): 440.7 J/(mol K)
Rotational constants (GHz): 1.775, 0.448, 0.421

24
N#C[C@@H]1C[C@@H]1/C=C\c1ccccc1
N -3.631 -2.534 -0.126
H 0.709 1.321 1.206
C 1.944 -0.749 -1.169
H 3.081 2.260 -2.230
C -2.943 -0.231 0.854
H 1.872 2.979 -0.194
H 3.139 -0.140 -2.839
H -1.510 0.173 -0.788
H 1.023 -2.343 0.801
C -1.910 0.595 0.122
C -3.329 -1.503 0.305
H -1.488 0.556 2.279
C 1.220 1.002 0.309
C -1.532 -0.077 1.401
C 2.600 0.184 -1.960
H 1.973 -1.798 -1.434
C -0.638 -1.262 1.402
C 1.883 1.936 -0.477
H -3.736 0.291 1.367
H -2.055 1.664 0.116
C 2.568 1.532 -1.618
C 0.532 -1.377 0.760
C 1.227 -0.353 -0.035
H -0.998 -2.125 1.949

N#C[C@@H]1C[C@H]1/C=C/c1ccccc1, C12H11N

Frequencies (harmonic, cm-1): 12, 47, 74, 87, 156, 179, 223, 274, 330, 407, 424, 463, 518, 522, 549, 627, 644, 701, 757, 796, 827, 849, 857, 882, 907, 929, 944, 987, 991, 1007, 1017, 1050, 1068, 1082, 1090, 1103, 1114, 1155, 1174, 1202, 1226, 1239, 1303, 1334, 1337, 1346, 1367, 1435, 1485, 1501, 1534, 1627, 1651, 1705, 2290, 3149, 3157, 3161, 3165, 3173, 3183, 3192, 3196, 3200, 3210, 3256
Zero-point energy: 5.297 eV
Entropy at 298.15 K (vibrations below 60 cm^-1 counted as 60): 449.3 J/(mol K)
Rotational constants (GHz): 3.111, 0.283, 0.266

24
N#C[C@@H]1C[C@H]1/C=C/c1ccccc1
H 1.479 0.279 -0.023
N 0.759 -3.940 4.240
H 0.347 2.744 -3.803
H -2.325 0.459 -0.331
H 2.478 -1.370 1.006
H -3.448 1.635 -2.163
C 0.399 1.583 -2.002
C 2.043 -1.487 1.985
C -0.239 2.247 -3.044
H 2.734 -1.439 2.811
C 0.828 -3.306 3.274
H 1.480 1.567 -1.957
C 0.398 0.263 0.077
H 0.426 -0.685 3.223
C -1.626 2.272 -3.104
C 0.919 -2.493 2.092
C -2.368 1.624 -2.119
H -1.208 -0.334 1.295
H 0.597 -2.971 1.178
H -2.127 2.787 -3.911
C 0.652 -0.999 2.212
C -0.333 0.934 -1.004
C -1.730 0.961 -1.082
C -0.134 -0.329 1.152

N#C[C@@H]1C[C@H]1/C=C\c1ccccc1, C12H11N

Frequencies (harmonic, cm-1): 37, 54, 68, 130, 164, 199, 238, 300, 329, 413, 457, 500, 517, 540, 561, 627, 694, 712, 731, 788, 794, 815, 843, 861, 927, 938, 967, 991, 997, 1009, 1018, 1044, 1050, 1081, 1094, 1103, 1113, 1153, 1174, 1200, 1206, 1229, 1253, 1323, 1333, 1357, 1409, 1450, 1482, 1498, 1532, 1623, 1650, 1687, 2290, 3143, 3148, 3152, 3163, 3173, 3186, 3195, 3199, 3204, 3212, 3251
Zero-point energy: 5.305 eV
Entropy at 298.15 K (vibrations below 60 cm^-1 counted as 60): 441.4 J/(mol K)
Rotational constants (GHz): 1.251, 0.633, 0.465

24
N#C[C@@H]1C[C@H]1/C=C\c1ccccc1
H -0.591 -1.521 3.875
C -0.796 -1.169 2.874
C -1.824 -0.260 2.649
H 0.939 -2.696 -0.462
C 0.005 2.571 -0.913
C -2.088 0.174 1.354
C 1.910 1.363 -2.086
C 1.010 -1.012 -1.667
C -0.265 -1.178 0.508
H 1.882 2.137 -2.837
H -2.892 0.872 1.167
H 0.768 -2.339 1.988
H -0.047 0.606 -2.704
H 2.888 0.982 -1.835
C -0.030 -1.630 1.811
H 1.629 -1.550 -2.376
H -1.544 0.046 -0.711
C 0.932 1.472 -0.939
C 0.754 0.411 -2.001
C 0.591 -1.676 -0.579
N -0.756 3.443 -0.916
C -1.318 -0.284 0.292
H -2.420 0.101 3.474
H 1.263 1.137 0.032

C=C[C@@H]1[C@@H]([P@@](C)COCC)N[C@@H](O)[C@@]1(CC)OCOC=O, C14H26NO5P

Frequencies (harmonic, cm-1): 22, 40, 49, 54, 56, 74, 83, 93, 112, 118, 139, 150, 164, 181, 187, 207, 219, 224, 230, 241, 256, 267, 276, 298, 307, 319, 324, 350, 362, 376, 472, 490, 507, 514, 545, 549, 591, 614, 662, 682, 689, 712, 756, 763, 774, 791, 822, 829, 854, 892, 898, 906, 923, 932, 939, 970, 985, 997, 1026, 1040, 1040, 1050, 1065, 1096, 1118, 1130, 1138, 1141, 1149, 1163, 1176, 1188, 1196, 1203, 1236, 1252, 1269, 1292, 1309, 1316, 1324, 1327, 1330, 1336, 1339, 1346, 1382, 1394, 1399, 1403, 1411, 1419, 1421, 1427, 1437, 1448, 1464, 1468, 1473, 1478, 1480, 1494, 1508, 1511, 1516, 1530, 1539, 1691, 1770, 2984, 3003, 3032, 3032, 3043, 3048, 3048, 3058, 3066, 3070, 3072, 3090, 3093, 3116, 3118, 3118, 3128, 3134, 3134, 3138, 3142, 3153, 3217, 3236, 3574, 3590
Zero-point energy: 10.906 eV
Entropy at 298.15 K (vibrations below 60 cm^-1 counted as 60): 683.5 J/(mol K)
Rotational constants (GHz): 0.350, 0.235, 0.219

47
C=C[C@@H]1[C@@H]([P@@](C)COCC)N[C@@H](O)[C@@]1(CC)OCOC=O
O -2.997 1.758 1.051
O -1.870 1.695 -0.966
H 1.087 -4.579 0.552
C 0.119 1.044 0.423
H -0.571 -5.091 -1.255
H 0.447 -2.893 2.115
C -2.767 1.008 -0.174
C 0.918 -3.888 -0.281
H 1.867 -3.396 -0.509
C -0.171 0.035 -1.730
H 1.442 3.653 2.357
H 1.082 -5.369 -1.821
C 0.297 -2.198 1.279
O -1.145 -0.943 -1.457
H -2.459 0.001 0.069
H 0.215 -3.907 -2.306
C 0.304 2.276 1.255
H -0.591 0.396 0.942
H -0.607 2.841 1.422
H 2.387 2.238 1.653
H 1.284 2.346 -1.645
C -0.287 2.852 -3.042
C 0.207 2.530 -1.637
H -0.570 -1.581 1.519
C 1.651 -0.485 2.902
H -3.026 1.835 3.031
H 2.417 0.261 3.099
H -1.366 2.982 -3.048
H 0.050 3.396 -0.995
H 1.783 -1.295 3.619
H -0.035 2.073 -3.760
C -0.486 1.341 -0.973
H -3.721 1.020 -0.691
H 0.670 -0.034 3.054
H 1.863 -0.145 -1.896
O -0.044 -2.918 0.110
H -0.127 0.194 -2.808
C 1.376 0.228 0.096
C 1.438 2.740 1.778
P 1.863 -1.184 1.213
H -0.691 -1.709 -1.064
N 1.130 -0.369 -1.242
H 0.170 3.777 -3.392
C 0.376 -4.609 -1.490
O -2.370 0.029 2.383
H 2.241 0.895 0.046
C -2.779 1.148 2.216

C=C[C@@H]1[C@@H]([P@](C)COCC)N[C@H](O)[C@@]1(CC)OCOC=O, C14H26NO5P

Frequencies (harmonic, cm-1): 16, 19, 29, 37, 48, 62, 87, 95, 102, 114, 119, 144, 157, 182, 190, 192, 195, 219, 225, 231, 234, 249, 251, 263, 293, 306, 320, 332, 339, 359, 406, 442, 450, 456, 510, 558, 563, 575, 658, 700, 712, 752, 768, 774, 798, 814, 824, 865, 876, 890, 926, 931, 945, 947, 954, 958, 985, 1020, 1026, 1039, 1045, 1052, 1054, 1095, 1122, 1128, 1144, 1148, 1159, 1162, 1163, 1169, 1188, 1229, 1241, 1243, 1246, 1268, 1296, 1304, 1305, 1310, 1318, 1328, 1331, 1334, 1353, 1360, 1378, 1403, 1404, 1416, 1423, 1434, 1446, 1451, 1466, 1470, 1475, 1486, 1494, 1494, 1508, 1510, 1518, 1522, 1533, 1688, 1776, 2850, 2946, 2989, 3003, 3025, 3026, 3046, 3050, 3055, 3056, 3072, 3073, 3085, 3109, 3126, 3129, 3130, 3136, 3137, 3140, 3144, 3144, 3154, 3233, 3554, 3824
Zero-point energy: 10.858 eV
Entropy at 298.15 K (vibrations below 60 cm^-1 counted as 60): 699.2 J/(mol K)
Rotational constants (GHz): 0.468, 0.153, 0.134

47
C=C[C@@H]1[C@@H]([P@](C)COCC)N[C@H](O)[C@@]1(CC)OCOC=O
O -1.346 -1.717 1.373
C -2.941 0.591 -1.826
C -2.717 -1.692 1.359
C 4.893 2.087 1.984
H 0.495 -3.988 -0.303
C -4.535 -3.117 0.995
H 5.939 2.387 1.957
C 1.966 3.017 0.000
H -0.856 -4.634 -1.230
C -0.391 3.288 -1.341
H 1.933 0.330 1.026
P 0.186 2.565 0.251
H 0.137 2.876 -2.203
N 0.983 0.040 0.841
H 2.048 4.110 0.062
H -1.456 3.109 -1.466
C -0.675 -1.431 0.130
O -3.209 -3.030 1.090
H -3.555 0.878 -0.982
H -1.092 -4.183 0.457
H -3.384 0.665 -2.808
H 4.513 2.565 -0.088
H -0.229 4.365 -1.309
C 0.815 -1.349 0.543
H 4.486 2.326 2.964
H -2.022 -2.466 -1.161
H 1.707 -1.202 -1.188
H 4.839 1.010 1.839
H -1.108 -0.110 -2.533
C 0.326 0.779 -0.225
O -5.304 -2.200 1.103
C -0.578 -3.913 -0.462
C -0.961 -2.507 -0.907
H -0.419 -2.253 -1.819
H 1.004 -1.974 1.410
H 2.298 2.714 -1.004
C -1.019 0.035 -0.329
C -1.689 0.165 -1.659
H -1.672 0.454 0.439
O 1.706 -1.831 -0.463
O 2.762 2.401 0.989
H 4.180 3.891 1.036
H 0.852 0.730 -1.199
H -3.068 -1.404 2.347
H -4.825 -4.153 0.802
H -3.134 -1.029 0.602
C 4.118 2.805 0.907

CS[C@@H]1CC[C@@H]2[C@@H](C1)C[C@](Cl)(NN)[C@@H]1CN[C@H](CO)O[C@H]21, C14H26ClN3O2S

Frequencies (harmonic, cm-1): 33, 57, 62, 70, 93, 111, 124, 147, 167, 174, 180, 195, 214, 231, 238, 248, 265, 273, 289, 296, 324, 340, 353, 379, 406, 417, 439, 453, 464, 477, 507, 525, 552, 569, 603, 664, 727, 734, 744, 777, 789, 806, 827, 860, 874, 892, 906, 921, 947, 963, 973, 974, 992, 1008, 1013, 1028, 1045, 1070, 1073, 1084, 1094, 1101, 1116, 1126, 1134, 1139, 1145, 1168, 1174, 1181, 1200, 1220, 1234, 1247, 1268, 1279, 1286, 1289, 1292, 1320, 1327, 1335, 1340, 1343, 1357, 1360, 1366, 1371, 1378, 1380, 1384, 1387, 1392, 1404, 1407, 1414, 1420, 1441, 1477, 1483, 1486, 1491, 1494, 1495, 1504, 1506, 1512, 1546, 1704, 2860, 2938, 2960, 2978, 3011, 3016, 3024, 3034, 3037, 3041, 3043, 3053, 3056, 3073, 3080, 3089, 3090, 3101, 3129, 3132, 3144, 3414, 3504, 3529, 3553, 3852
Zero-point energy: 11.173 eV
Entropy at 298.15 K (vibrations below 60 cm^-1 counted as 60): 622.7 J/(mol K)
Rotational constants (GHz): 0.381, 0.158, 0.126

47
CS[C@@H]1CC[C@@H]2[C@@H](C1)C[C@](Cl)(NN)[C@@H]1CN[C@H](CO)O[C@H]21
H 1.466 -3.479 1.893
H -0.931 -0.117 -2.008
O 0.140 -4.082 3.391
H 2.784 1.192 -1.635
H -1.839 1.857 -0.919
H 0.046 2.134 -2.580
C 3.363 3.674 -2.871
H 0.104 -4.918 2.925
C -2.022 -0.438 0.565
H -0.851 -3.393 0.982
N -1.251 0.759 3.432
C 0.169 1.121 -0.680
H -2.809 -0.295 -0.179
H 1.769 -1.129 -1.048
Cl -3.356 1.794 1.402
N -0.813 1.128 2.139
C -1.090 1.784 -0.128
C 0.648 -3.095 2.505
C -1.673 0.987 1.031
C 2.008 1.298 -2.399
C -0.860 -1.129 -0.165
H -1.209 -0.255 3.466
C -0.184 -0.263 -1.215
H -3.296 -0.929 2.250
H -2.221 1.045 3.542
H -3.101 -2.208 1.046
O 0.111 -1.610 0.754
S 2.725 2.248 -3.765
H -0.464 2.074 2.188
H 1.047 2.955 -1.391
N -1.491 -1.971 2.414
C 1.647 -0.086 -2.930
C 0.785 1.973 -1.788
H 3.894 4.287 -3.596
C 1.031 -0.946 -1.831
C -0.450 -2.570 1.607
H 2.565 4.267 -2.432
C -2.572 -1.420 1.602
H 0.936 0.028 -3.754
H 4.062 3.360 -2.098
H 0.894 1.003 0.130
H -1.837 -2.667 3.064
H 2.537 -0.567 -3.337
H 1.017 -2.275 3.117
H -0.884 2.801 0.211
H -1.292 -2.005 -0.676
H 0.747 -1.921 -2.234